**Calculated bond strengths of N=CC=CCC(=O)O (gas phase, 298.15 K, ±1.9 kJ/mol)**

bond  radicals formed                        bond dissociation enthalpy (kJ/mol)
C-C   [CH2]C=CC=N + O=[C]O                   309.9
C-H   N=CC=C[CH]C(=O)O + hydrogen atom, [H]  330.1
N-H   [N]=CC=CCC(=O)O + hydrogen atom, [H]   382.4
C-H   N=[C]C=CCC(=O)O + hydrogen atom, [H]   407.5
C-C   [CH]=CC=N + [CH2]C(=O)O                409.1
C-C   [CH]=N + [CH]=CCC(=O)O                 435.2
C-H   N=C[C]=CCC(=O)O + hydrogen atom, [H]   447.8
C-H   N=CC=[C]CC(=O)O + hydrogen atom, [H]   452.5
C-O   N=CC=CC[C]=O + hydroxyl radical, [OH]  457.7
O-H   N=CC=CCC([O])=O + hydrogen atom, [H]   461.3